**Electron affinities of radicals, calculated (isolated molecules, 298.15 K, machine-learned potential, ±2 kJ/mol)**

radical,anion,electron affinity (kJ/mol)
[NH]Cc1ccc(C=O)s1,[NH-]Cc1ccc(C=O)s1,146.6